Conformers of CN(C)[C@@H]1CC[C@@H](Sc2ccoc2)[C@@]2(CCO)SCC[C@H]12, computed (gas phase, atoms numbered as in the SMILES, hydrogens last, machine-learned potential, ±0.004 eV)

| conformer | shape | energy above the lowest (eV) |
| --- | --- | --- |
| 1 | C1-N2-C4-C5 -35°; C6-C7-S8-C9 -59°; C7-S8-C9-C10 -71°; C7-C14-C15-C16 179°; C14-C15-C16-O17 82°; hydrogen bond O17-H···N2 1.82 Å | 0.000 |
| 2 | C1-N2-C4-C5 -152°; C6-C7-S8-C9 56°; C7-S8-C9-C10 -88°; C7-C14-C15-C16 -180°; C14-C15-C16-O17 87°; hydrogen bond O17-H···N2 1.81 Å | 0.034 |
| 3 | C1-N2-C4-C5 -70°; C6-C7-S8-C9 -72°; C7-S8-C9-C10 -66°; C7-C14-C15-C16 75°; C14-C15-C16-O17 -56° | 0.087 |
| 4 | C1-N2-C4-C5 -42°; C6-C7-S8-C9 -156°; C7-S8-C9-C10 75°; C7-C14-C15-C16 -68°; C14-C15-C16-O17 -85°; hydrogen bond O17-H···N2 1.78 Å | 0.106 |